# Geometry of NC(=O)Sc1cnccc1[C@H](O)[C@]12CCN[C@H]1C2, C12H15N3O2S (calculated, isolated molecules, Å, at the energy minimum)

33
C12H15N3O2S
C -1.36 0.88 -0.24
H -0.41 3.18 0.84
H 0.76 1.41 -2.39
H 0.66 1.20 1.89
H 0.88 -0.17 -1.60
H 2.05 -1.50 3.59
N 2.34 1.16 0.54
H -1.90 -0.23 -2.65
C 0.98 0.91 -1.45
C -1.58 -2.93 -0.03
C 2.39 1.24 -0.93
N 1.08 -1.28 3.43
H -2.11 -2.64 -3.20
C 0.98 1.48 0.89
H 0.45 -1.30 4.21
C 0.61 -1.47 2.17
H 2.68 2.25 -1.22
H -1.86 2.51 -1.14
H -1.73 1.05 0.78
C -1.43 -1.61 0.38
C 0.07 1.33 -0.31
C -1.91 -2.33 -2.18
H -1.51 -3.72 0.72
H 1.02 3.38 -0.27
N -1.81 -3.31 -1.28
C -1.53 -0.59 -0.57
C -1.79 -0.98 -1.88
O 1.31 -1.68 1.21
H 2.48 0.19 0.80
O -2.17 1.60 -1.16
C 0.38 2.70 0.28
S -1.17 -1.30 2.10
H 3.15 0.57 -1.31

Rotational constants (GHz): 0.485, 0.406, 0.290